## Isomers, calculated (gas phase, 298.15 K)

### C13H24N2O2S (±1.2 kJ/mol)

| isomer | ΔH relative to the lowest isomer listed (kJ/mol) |
| --- | --- |
| NS(=O)(=O)[C@H]1CCCC[C@@H]2C[C@H]3CCNC[C@H]3[C@@H]21 | 3.7 |
| NS(=O)(=O)[C@H]1CCCC[C@H]2C[C@@H]3CCNC[C@@H]3[C@H]21 | 9.8 |
| NS(=O)(=O)[C@H]1CCCC[C@H]2C[C@H]3CCNC[C@H]3[C@H]21 | 36.7 |
| NS(=O)(=O)[C@H]1CCCC[C@H]2C[C@H]3CCNC[C@@H]3[C@H]21 | 0.0 |

### C15H14ClN3O4 (±1.4 kJ/mol)

| isomer | ΔH relative to the lowest isomer listed (kJ/mol) |
| --- | --- |
| NC(=O)[C@]1(Cl)O[C@@H]1C(=O)CCCc1cc2cncnc2cc1O | 0.0 |
| NC(=O)[C@]1(Cl)O[C@H]1C(=O)CCCc1cc2cncnc2cc1O | 20.4 |

### C6H11ClO2S (±1.9 kJ/mol)

| isomer | ΔH relative to the lowest isomer listed (kJ/mol) |
| --- | --- |
| COCCC(=S)OCCCl | 170.1 |
| CSC[C@H](Cl)CCC(=O)O | 0.0 |
| CC(=O)CC[C@H](Cl)[S@@](C)=O | 133.6 |
| CO[C@H]1CC[C@@](Cl)(OC)S1 | 143.6 |
| CC(=O)[C@H](Cl)CC[S@](C)=O | 132.9 |

### C3H4N2O2 (±0.7 kJ/mol)

| isomer | ΔH relative to the lowest isomer listed (kJ/mol) |
| --- | --- |
| N#C/C(CO)=N\O | 0.0 |
| N#C/C(CO)=N/O | 2.3 |